# Geometry (computed, gas phase, Å, at the energy minimum)

## OCc1ccc(C2CC2)[nH]1, C8H11NO

21
OCc1ccc(C2CC2)[nH]1 C8H11NO
C -1.576 0.334 -0.733
H 2.651 -0.480 -0.363
C -0.236 1.310 0.799
H 2.499 1.017 1.623
H -1.876 2.438 -0.238
H 0.913 -1.607 1.924
N -0.673 -0.583 -0.257
C 1.233 -0.769 1.318
H 2.900 -0.377 2.725
C 2.554 -0.948 0.604
H -1.360 0.117 -3.258
H -0.567 -1.514 -0.619
O -1.996 -0.536 -2.956
C -2.585 -0.029 -1.759
H 3.066 -1.892 0.718
H -3.207 0.845 -1.961
H -3.236 -0.830 -1.409
H 0.207 2.029 1.466
C -1.325 1.524 -0.091
C 0.157 -0.002 0.669
C 2.456 -0.046 1.800

Rotational constants (GHz): 3.121, 0.743, 0.643

## Oc1ccc(Cc2ccccc2)[nH]1, C11H11NO

24
Oc1ccc(Cc2ccccc2)[nH]1 C11H11NO
C 2.183 2.370 1.173
H 0.291 2.470 2.382
N 1.207 1.285 -0.507
H -0.250 -3.475 1.150
C -1.921 -2.292 -1.545
C 0.800 2.155 1.487
C 2.379 1.809 -0.058
H 2.923 2.870 1.773
H 1.113 0.745 -1.347
H -1.650 1.560 -0.587
C -1.237 -0.475 -0.098
H -1.740 1.212 1.128
C -1.171 1.002 0.222
C -1.868 -0.931 -1.252
H -1.380 -4.268 -0.906
H 4.214 2.081 -0.421
H -2.325 -0.217 -1.926
O 3.463 1.685 -0.866
H -2.415 -2.629 -2.446
H -0.142 -1.058 1.649
C -1.341 -3.212 -0.682
C 0.222 1.486 0.443
C -0.705 -2.764 0.474
C -0.651 -1.407 0.760

Rotational constants (GHz): 1.743, 0.436, 0.413

## Oc1ccc(S)[nH]1, C4H5NOS

12
Oc1ccc(S)[nH]1 C4H5NOS
H 0.768 2.251 0.182
H -2.656 1.525 1.203
H 2.425 0.091 0.020
C 1.350 0.094 -0.025
C 0.482 1.222 0.061
S -2.319 1.639 -0.091
N -0.756 -0.604 -0.194
C -0.810 0.772 -0.039
O 0.789 -2.326 -0.317
H 1.739 -2.455 -0.308
C 0.539 -1.002 -0.181
H -1.549 -1.208 -0.311

Rotational constants (GHz): 6.243, 1.361, 1.126

## c1ccc(-c2ccc(-c3ccccc3)[nH]2)cc1, C16H13N

30
c1ccc(-c2ccc(-c3ccccc3)[nH]2)cc1 C16H13N
C -1.553 -1.204 -1.502
C -1.296 1.341 -1.123
H -1.929 -4.527 -0.891
H -1.025 -2.497 0.140
H 2.401 3.821 3.648
C 1.406 1.479 1.397
H -0.430 3.183 -0.205
H 4.201 2.158 4.010
N 0.009 -0.031 0.020
C 2.432 0.552 1.606
H -3.200 -2.247 -4.285
C -2.627 -3.525 -2.657
C 0.348 1.235 0.422
C -0.460 2.109 -0.278
H -2.053 1.713 -1.791
C 3.425 1.970 3.282
C -1.475 -2.435 -0.843
H -2.236 -0.216 -3.281
C -0.990 0.009 -0.919
C -2.185 -1.156 -2.750
H 0.435 -0.872 0.363
C -2.721 -2.304 -3.317
C 3.428 0.792 2.544
H -3.037 -4.420 -3.104
H 2.475 -0.352 1.012
C 1.413 2.661 2.147
C 2.415 2.905 3.075
C -2.001 -3.585 -1.418
H 0.616 3.378 2.011
H 4.214 0.064 2.687

Rotational constants (GHz): 1.508, 0.206, 0.185